Bond dissociation enthalpies (computed, gas phase, 298.15 K, ±2 kJ/mol)

**N#CC=CCl**

bond,radicals formed,bond dissociation enthalpy (kJ/mol)
C-Cl,[CH]=CC#N + chlorine atom ([Cl]),401
C-H,N#C[C]=CCl + hydrogen atom ([H]),452
C-H,N#CC=[C]Cl + hydrogen atom ([H]),460
C-C,[C]#N + [CH]=CCl,549

**CC(C)c1cc(CO)cc(-c2ccccc2)n1**

bond,radicals formed,bond dissociation enthalpy (kJ/mol)
C-C,methyl radical ([CH3]) + C[CH]c1cc(CO)cc(-c2ccccc2)n1,324
C-O,[CH2]c1cc(-c2ccccc2)nc(C(C)C)c1 + hydroxyl radical ([OH]),342
C-H,CC(C)c1cc([CH]O)cc(-c2ccccc2)n1 + hydrogen atom ([H]),346
C-H,C[C](C)c1cc(CO)cc(-c2ccccc2)n1 + hydrogen atom ([H]),361
C-C,isopropyl radical (C[CH]C) + OCc1c[c]nc(-c2ccccc2)c1,410
C-C,CC(C)c1c[c]cc(-c2ccccc2)n1 + [CH2]O,411
C-H,[CH2]C(C)c1cc(CO)cc(-c2ccccc2)n1 + hydrogen atom ([H]),426
O-H,CC(C)c1cc(C[O])cc(-c2ccccc2)n1 + hydrogen atom ([H]),438
C-H,CC(C)c1cc(CO)cc(-c2[c]cccc2)n1 + hydrogen atom ([H]),466
C-H,CC(C)c1cc(CO)[c]c(-c2ccccc2)n1 + hydrogen atom ([H]),467
C-H,CC(C)c1cc(CO)cc(-c2c[c]ccc2)n1 + hydrogen atom ([H]),471
C-H,CC(C)c1cc(CO)cc(-c2cc[c]cc2)n1 + hydrogen atom ([H]),472
C-H,CC(C)c1[c]c(CO)cc(-c2ccccc2)n1 + hydrogen atom ([H]),473
C-C,CC(C)c1cc(CO)c[c]n1 + phenyl radical ([c]1ccccc1),476